Computed enthalpies of isomers (gas phase, 298.15 K):

C16H27N3O2 (±4 kJ/mol)

| isomer | relative enthalpy (kJ/mol) |
| --- | --- |
| CC(=O)N1[C@@H](O)N[C@@H](/C(N)=C\C2CCCCC2)[C@@H]2CC[C@@H]21 | 14.2 |
| NC[C@@H](CCO)c1ccc(C[C@H]2CCN[C@@H](CO)C2)cn1 | 0.0 |
| CO[C@@H]1OCC[C@@H](C)[C@@H]1CCC[C@H]1CNc2[nH]ncc2C1 | 65.8 |

C6H13NO3S (±2 kJ/mol)

| isomer | relative enthalpy (kJ/mol) |
| --- | --- |
| CS(=O)(=O)[C@@H]1CCC[C@H](O)N1 | 67.4 |
| CSCOC(=O)[C@@H](O)N(C)C | 103.0 |
| CN(C)CC(=O)CS(C)(=O)=O | 143.6 |
| CC(=O)NC[C@@H](C)S(C)(=O)=O | 16.1 |
| CO[C@@H]1CCN(S(C)(=O)=O)C1 | 135.4 |
| CC[C@@]1(S(N)(=O)=O)CCCO1 | 71.2 |
| CS(=O)(=O)N1CC[C@@H](CO)C1 | 105.1 |
| C[C@@H]1CN(S(C)(=O)=O)CCO1 | 105.2 |
| O=S(=O)(CCO)NCC1CC1 | 174.2 |
| COCS(=O)(=O)NCC1CC1 | 234.7 |
| C[C@@H](CC(N)=O)CS(C)(=O)=O | 0.0 |
| CC(=O)O[C@@H](CN)C[S@@](C)=O | 97.5 |

C12H15N3O3 (±3 kJ/mol)

| isomer | relative enthalpy (kJ/mol) |
| --- | --- |
| O=C(Nc1ccncc1)N[C@@H]1CC[C@H](C(=O)O)C1 | 24.9 |
| CC(=O)N(C(=O)Oc1ccnnc1)C1CCCC1 | 228.7 |
| CCOc1c(C(N)=O)cc2nc[nH]c2c1CCO | 102.7 |
| CC[C@@]1(CC(=O)c2ccnc(NC(C)=O)n2)CO1 | 209.4 |
| CC(=O)NC(NC(C)=O)NC(=O)c1ccccc1 | 0.0 |
| O=C(O)c1n[nH]cc1CCCCOc1ccc[nH]1 | 204.5 |
| CC(=O)NCNC(=O)c1cccc(NC(C)=O)c1 | 1.9 |
| N[C@@H](C(=O)NCC1CC1)c1ccc([N+](=O)[O-])cc1 | 456.0 |

C12H13NO4S (±1.2 kJ/mol)

| isomer | relative enthalpy (kJ/mol) |
| --- | --- |
| C=C(CO/C=C\c1ccc([N+](=O)[O-])cc1)[S@@](C)=O | 0.0 |
| C=C(CO/C=C/c1ccc([N+](=O)[O-])cc1)[S@@](C)=O | 1.4 |